**Computed bonds broken and formed (gas phase, 298.15 K, bond dissociation enthalpies in kJ/mol, from a machine-learned potential, ±1.8 kJ/mol)**

O=CCC(O)CF + O → O=CO + CC(O)CF: ΔH -35 kJ/mol
  broken: C-C in O=CCC(O)CF 356, O-H in O 496
  formed: C-O in O=CO 457, C-H in CC(O)CF 430

OC(CCl)CCl + N → NC(O)(CCl)CCl + [H][H]: ΔH 45 kJ/mol
  broken: C-H in OC(CCl)CCl 396, N-H in N 449
  formed: C-N in NC(O)(CCl)CCl 365, H-H in [H][H] 435

OC(Cl)CS + O → OC(S)C(O)Cl + [H][H]: ΔH 83 kJ/mol
  broken: C-H in OC(Cl)CS 398, O-H in O 496
  formed: C-O in OC(S)C(O)Cl 376, H-H in [H][H] 435